## Dissociation curves, computed (gas phase, molecules kept rigid in the shapes that they have in contact, zero with the same shapes far apart, ±0.4 kJ/mol)

### FC(F)Cl and CNC (dimethylamine), Cl···C

distance (Å): energy (kJ/mol)
- 3.41: -10.6
- 3.61: -21.1
- 3.81: -23.5
- 4.01: -22.2
- 4.21: -19.5
- 4.51: -15.2
- 4.81: -11.4
- 5.31: -7.2
- 5.81: -4.6
- 6.81: -2.1
- 7.81: -1.1
- 9.81: -0.4

### [F-] (fluoride) and CCCC (butane), F···H

- 1.52: -38.8
- 1.72: -53.3
- 1.92: -56.7
- 2.12: -54.7
- 2.32: -50.1
- 2.62: -41.9
- 2.92: -33.7
- 3.42: -22.6
- 3.92: -15.0
- 4.92: -7.0
- 5.92: -3.4
- 7.92: -0.6